Proton affinities, computed (isolated molecules, 298.15 K, machine-learned potential, ±1.8 kJ/mol):

O=CN1C=CCC1:

| ion formed | atom | proton affinity (kJ/mol) |
| --- | --- | --- |
| [OH+]=CN1C=CCC1 | O | 894 |

OB(O)N1C=CCC1:

| ion formed | atom | proton affinity (kJ/mol) |
| --- | --- | --- |
| OB(O)[NH+]1C=CCC1 | N | 891 |
| OB([OH2+])N1C=CCC1 | O | 779 |

OCCN1C=CCC1:

| ion formed | atom | proton affinity (kJ/mol) |
| --- | --- | --- |
| OCC[NH+]1C=CCC1 | N | 955 |

ON1C=CCC1:

| ion formed | atom | proton affinity (kJ/mol) |
| --- | --- | --- |
| O[NH+]1C=CCC1 | N | 893 |

SN1C=CCC1:

| ion formed | atom | proton affinity (kJ/mol) |
| --- | --- | --- |
| S[NH+]1C=CCC1 | N | 879 |
| [SH2+]N1C=CCC1 | S | 767 |

C#CC1COC1=O:

| ion formed | atom | proton affinity (kJ/mol) |
| --- | --- | --- |
| C#CC1COC1=[OH+] | O | 782 |

C#CCC1COC1=O:

| ion formed | atom | proton affinity (kJ/mol) |
| --- | --- | --- |
| C#CCC1COC1=[OH+] | O | 809 |

C=CC1COC1=O:

| ion formed | atom | proton affinity (kJ/mol) |
| --- | --- | --- |
| C=CC1COC1=[OH+] | O | 802 |

C=CCC1COC1=O:

| ion formed | atom | proton affinity (kJ/mol) |
| --- | --- | --- |
| C=CCC1COC1=[OH+] | O | 816 |

CC(=O)OC1COC1=O:

| ion formed | atom | proton affinity (kJ/mol) |
| --- | --- | --- |
| CC(=O)OC1COC1=[OH+] | O | 812 |
| CC(=[OH+])OC1COC1=O | O | 811 |

CC1COC1=O:

| ion formed | atom | proton affinity (kJ/mol) |
| --- | --- | --- |
| CC1COC1=[OH+] | O | 804 |

CCC1COC1=O:

| ion formed | atom | proton affinity (kJ/mol) |
| --- | --- | --- |
| CCC1COC1=[OH+] | O | 810 |